Computed dissociation curves (isolated molecules, molecules kept rigid in the shapes that they have in contact, zero with the same shapes far apart, machine-learned potential, ±0.4 kJ/mol):

CC(O)=S and ClC(Cl)Cl, H···Cl:

distance (Å): energy (kJ/mol)
2.01: -9.3
2.21: -21.0
2.41: -23.7
2.61: -22.3
2.81: -19.5
3.11: -14.8
3.41: -10.9
3.91: -6.5
4.41: -4.0
5.41: -1.6
6.41: -0.7
8.41: -0.2

C=C=CF and CC(N)=O, C···O:

2.80: -9.1
3.00: -22.7
3.20: -25.7
3.40: -24.1
3.60: -21.0
3.90: -16.0
4.20: -11.9
4.70: -7.4
5.20: -4.7
6.20: -2.2
7.20: -1.2
9.20: -0.5

O=[N+]([O-])CS and Fc1ccccc1, N···C:

2.80: -11.3
3.00: -22.1
3.20: -24.6
3.40: -23.2
3.60: -20.3
3.90: -15.7
4.20: -11.8
4.70: -7.2
5.20: -4.6
6.20: -2.1
7.20: -1.1
9.20: -0.4

[C-]#[N+]CCF and CSC, C···S:

3.26: -13.0
3.46: -20.5
3.66: -22.4
3.86: -21.4
4.06: -19.2
4.36: -15.4
4.66: -12.1
5.16: -7.9
5.66: -5.3
6.66: -2.7
7.66: -1.5
9.66: -0.6

[Cl-] and N, Cl···H:

1.96: -24.3
2.16: -35.2
2.36: -37.7
2.56: -36.3
2.76: -33.3
3.06: -28.2
3.36: -23.5
3.86: -17.4
4.36: -13.2
5.36: -8.3
6.36: -5.7
8.36: -3.3

C[S@@](=O)/C=C/P and FC(F)F, O···C:

2.65: -13.5
2.85: -25.7
3.05: -28.5
3.25: -26.9
3.45: -23.9
3.75: -18.8
4.05: -14.5
4.55: -9.4
5.05: -6.2
6.05: -3.0
7.05: -1.7
9.05: -0.7